# Bond strengths (calculated, gas phase, 298.15 K, some bonds left out, machine-learned potential, ±0.02 eV)

## N#CC1CCCCCN1

bond: radicals formed | bond dissociation enthalpy (eV)
C-C: [C]#N + [CH]1CCCCCN1 | 4.782
C-H: N#CC1[CH]CCCCN1 + hydrogen atom, [H] | 4.290
C-H: N#CC1C[CH]CCCN1 + hydrogen atom, [H] | 4.248
C-H: N#CC1CCC[CH]CN1 + hydrogen atom, [H] | 4.175
C-H: N#CC1CC[CH]CCN1 + hydrogen atom, [H] | 4.169
N-H: N#CC1CCCCC[N]1 + hydrogen atom, [H] | 4.134
C-H: N#CC1CCCC[CH]N1 + hydrogen atom, [H] | 3.976
C-H: N#C[C]1CCCCCN1 + hydrogen atom, [H] | 3.434

## N#CC1CCCNC1

C-C: [C]#N + [CH]1CCCNC1 | 5.268
C-H: N#CC1C[CH]CNC1 + hydrogen atom, [H] | 4.342
C-H: N#CC1[CH]CCNC1 + hydrogen atom, [H] | 4.342
N-H: N#CC1CCC[N]C1 + hydrogen atom, [H] | 4.178
C-H: N#CC1[CH]NCCC1 + hydrogen atom, [H] | 4.016
C-H: N#CC1CC[CH]NC1 + hydrogen atom, [H] | 4.008
C-H: N#C[C]1CCCNC1 + hydrogen atom, [H] | 3.975

## N#CC1CCCNCC1

C-C: [C]#N + [CH]1CCCNCC1 | 5.122
C-H: N#CC1[CH]CNCCC1 + hydrogen atom, [H] | 4.275
C-H: N#CC1[CH]CCNCC1 + hydrogen atom, [H] | 4.248
C-H: N#CC1C[CH]CNCC1 + hydrogen atom, [H] | 4.169
N-H: N#CC1CCC[N]CC1 + hydrogen atom, [H] | 4.097
C-H: N#CC1CC[CH]NCC1 + hydrogen atom, [H] | 3.897
C-H: N#CC1C[CH]NCCC1 + hydrogen atom, [H] | 3.892
C-H: N#C[C]1CCCNCC1 + hydrogen atom, [H] | 3.853

## N#CC1CCCOC1

C-C: [C]#N + [CH]1CCCOC1 | 5.244
C-H: N#CC1C[CH]COC1 + hydrogen atom, [H] | 4.361
C-H: N#CC1[CH]CCOC1 + hydrogen atom, [H] | 4.347
C-H: N#CC1[CH]OCCC1 + hydrogen atom, [H] | 4.218
C-H: N#CC1CC[CH]OC1 + hydrogen atom, [H] | 4.201
C-H: N#C[C]1CCCOC1 + hydrogen atom, [H] | 4.003

## N#CC1CCCOCC1

C-C: [C]#N + [CH]1CCCOCC1 | 5.137
C-H: N#CC1[CH]CCOCC1 + hydrogen atom, [H] | 4.277
C-H: N#CC1[CH]COCCC1 + hydrogen atom, [H] | 4.250
C-H: N#CC1C[CH]OCCC1 + hydrogen atom, [H] | 4.199
C-H: N#CC1C[CH]COCC1 + hydrogen atom, [H] | 4.195
C-H: N#CC1CC[CH]OCC1 + hydrogen atom, [H] | 4.073
C-H: N#C[C]1CCCOCC1 + hydrogen atom, [H] | 3.864

## N#CC1CCOCN1

C-C: [C]#N + [CH]1CCOCN1 | 4.933
C-H: N#CC1[CH]COCN1 + hydrogen atom, [H] | 4.432
N-H: N#CC1CCOC[N]1 + hydrogen atom, [H] | 4.352
C-H: N#CC1C[CH]OCN1 + hydrogen atom, [H] | 4.169
C-H: N#CC1CCO[CH]N1 + hydrogen atom, [H] | 4.129
C-H: N#C[C]1CCOCN1 + hydrogen atom, [H] | 3.690

## N#CC1CCSCN1

C-C: [C]#N + [CH]1CCSCN1 | 4.903
C-H: N#CC1[CH]CSCN1 + hydrogen atom, [H] | 4.321
N-H: N#CC1CCSC[N]1 + hydrogen atom, [H] | 4.174
C-H: N#CC1C[CH]SCN1 + hydrogen atom, [H] | 4.057
C-H: N#CC1CCS[CH]N1 + hydrogen atom, [H] | 4.046